# Calculated molecules in contact (isolated molecules, best geometry found, against the relaxed molecules far apart, ±0.1 kcal/mol)

{"pair": "C1=CCC=C1 with CC(C)(C)C", "interaction_energy_kcal_per_mol": -2.6}
{"pair": "C=C[SiH2]C with Fc1ccccc1", "interaction_energy_kcal_per_mol": -2.9}

24
C=C[SiH2]C and Fc1ccccc1, interaction energy -2.9 kcal/mol
C -1.8718 -0.1056 -0.3384
C -1.2919 0.9451 0.2532
Si -0.1063 2.0632 -0.6329
C -0.8226 3.7704 -0.8685
H -2.5694 -0.7504 0.1815
H -1.6559 -0.3617 -1.3687
H -1.5452 1.1404 1.2920
H 1.1561 2.1787 0.1318
H 0.1950 1.4486 -1.9454
H -0.1076 4.4305 -1.3594
H -1.7243 3.7289 -1.4790
H -1.0863 4.2159 0.0910
F -0.8187 -3.8392 -0.0161
C 0.0731 -2.8666 0.2455
C 0.7998 -2.3331 -0.8030
C 1.7122 -1.3208 -0.5259
C 1.8835 -0.8647 0.7768
C 1.1392 -1.4235 1.8104
C 0.2222 -2.4360 1.5508
H 0.6463 -2.7052 -1.8050
H 2.2855 -0.8859 -1.3320
H 2.5900 -0.0747 0.9843
H 1.2687 -1.0702 2.8234
H -0.3714 -2.8841 2.3335